Geometry (computed, isolated molecules, Å, at the energy minimum):

**CC(=O)[C@@]1(C=O)N[C@H](P(C)C)CC[C@@H]1F, C10H17FNO2P**

32
CC(=O)[C@@]1(C=O)N[C@H](P(C)C)CC[C@@H]1F C10H17FNO2P
H 1.2714 -2.1601 -0.5665
C 3.3518 0.7401 -0.9691
H -1.7296 -2.2779 1.7501
C -1.9121 1.7934 0.9480
C -2.8980 -1.0015 -0.3599
H -0.7790 -0.6308 -1.5791
C 0.7466 -0.0911 -0.2938
H 1.3129 2.7422 -0.7886
P 1.7081 0.5175 -1.7585
H -3.6486 -1.4211 0.3315
N -0.6586 -0.1379 -0.7007
H 2.2882 -1.3165 0.5999
H 0.0800 2.2922 -1.9886
F -1.1704 -2.9871 -0.0482
H 3.9752 1.3350 -1.6361
H 3.8413 -0.2218 -0.8291
H 0.8351 0.6591 0.5052
C 1.1427 2.2632 -1.7551
H 1.6801 2.8188 -2.5228
C 0.3714 -1.9103 1.3782
C -1.0697 -1.9942 0.9336
H -0.9040 2.1542 0.7474
H 3.2794 1.2532 -0.0082
H 0.4242 -1.2220 2.2247
C -1.5514 -0.6866 0.2900
C -1.8643 0.3563 1.3810
H 0.6826 -2.8924 1.7336
C 1.2643 -1.4242 0.2409
H -2.4648 1.8898 0.0140
H -2.3664 2.3831 1.7382
O -2.1092 0.0036 2.5135
O -3.1294 -0.8258 -1.5254

Rotational constants (GHz): 0.750, 0.398, 0.361

**CC(=O)[C@@]1(C=O)N[C@H](P(C)C)CC[C@H]1F, C10H17FNO2P**

32
CC(=O)[C@@]1(C=O)N[C@H](P(C)C)CC[C@H]1F C10H17FNO2P
N -0.5031 0.2325 -0.3857
H -3.2107 -0.4904 -0.5025
H -2.8116 -2.0152 0.3210
C 1.8470 0.4271 1.2549
H -4.2464 -1.1040 0.7877
H 0.1548 1.5967 1.8838
H 2.5655 1.0346 1.8048
O 0.7443 0.2341 -3.4340
H 0.4337 0.1650 2.8717
P -2.2506 -0.1335 1.7533
C -3.2132 -1.0111 0.4563
F 3.0543 0.8585 -0.7581
H -2.5015 1.8510 0.3209
H -2.1873 2.2883 2.0146
H 2.1885 -0.6105 1.2883
C 0.4463 0.5438 1.8505
C 0.8064 0.0858 -1.0168
O 0.3134 -2.2302 -1.1442
C 1.7927 0.8981 -0.1754
H -1.1505 -0.3301 -0.9263
C 0.6704 0.7872 -2.3682
C -2.7158 1.5984 1.3583
H -3.7826 1.7155 1.5480
H 2.5785 -2.7971 -2.0089
H 3.2697 -1.6002 -0.8837
C -0.5545 -0.2355 1.0078
C 2.5706 -1.7550 -1.7048
H 1.4645 1.9402 -0.2071
H -0.2937 -1.3011 1.0687
H 0.4501 1.8660 -2.2824
C 1.1815 -1.3950 -1.2692
H 2.8891 -1.1138 -2.5235

Rotational constants (GHz): 0.849, 0.380, 0.341

**CC(=O)[C@@]1(CC(F)(F)F)CC[C@@H](C(C)C)C[C@@H]([N+](=O)[O-])C[C@H]1Br, C15H23BrF3NO3**

46
CC(=O)[C@@]1(CC(F)(F)F)CC[C@@H](C(C)C)C[C@@H]([N+](=O)[O-])C[C@H]1Br C15H23BrF3NO3
H 2.4410 0.5210 -0.0437
H -2.6927 -0.2079 -0.7770
C -1.3452 1.4747 2.4037
H -0.0759 3.2442 2.1774
H -0.1715 0.3171 -2.4312
C -2.8100 1.1713 2.6987
H -2.3296 2.0362 0.1356
H -0.7477 1.0452 3.2143
H -1.7468 3.4815 1.6683
N -2.7173 1.2626 -2.2186
H 1.0576 -2.1350 1.1355
H -1.3513 3.3985 3.3765
H 1.0864 1.0214 -0.9815
C 3.1245 -1.9772 0.8159
H -0.7576 -1.5235 -0.1596
C -1.1096 2.9826 2.3992
O -3.9285 1.1091 -2.2583
H 2.6887 -3.2529 -1.9238
C 0.6543 0.6758 1.1055
C 1.7241 -2.1488 0.2724
C 2.7192 -2.4082 -2.6016
O -2.0792 2.0313 -2.9206
H -0.7431 2.1319 -0.5934
H -1.2955 -0.2387 1.1781
O 2.1419 -0.1351 -2.7455
C 1.3783 0.3292 -0.1963
C -0.8791 0.7711 1.1102
C -0.2189 -1.3959 -1.0923
H 3.7531 -2.1694 -2.8406
H -3.4621 1.5477 1.9084
C -1.4590 1.4415 -0.1453
C 2.0702 -1.1456 -2.0828
F 3.2023 -1.0371 1.7671
H -2.9812 0.0985 2.7924
F 3.5536 -3.1183 1.3665
H 1.0422 1.6550 1.3947
C -0.9037 -0.3480 -1.9784
H 1.6684 -3.1494 -0.1476
Br -0.4537 -3.1804 -1.9062
C -1.9447 0.4576 -1.2063
H 0.9569 -0.0002 1.9070
F 4.0089 -1.6383 -0.1332
C 1.2623 -1.1061 -0.7544
H 2.2119 -2.6823 -3.5247
H -3.1223 1.6450 3.6289
H -1.4191 -0.8520 -2.7936

Rotational constants (GHz): 0.247, 0.166, 0.125